**Conformers, calculated (gas phase, atoms numbered as in the SMILES, hydrogens last, from a machine-learned potential, ±0.1 kcal/mol)**

CC(C)COC(=O)CS

conformer: shape | energy above the lowest (kcal/mol)
1: C1-C2-C4-O5 -179°; C2-C4-O5-C6 80°; C4-O5-C6-O7 2°; O5-C6-C8-S9 68°; C6-C8-S9-H21 -67° | 0.00
2: C1-C2-C4-O5 -177°; C2-C4-O5-C6 84°; C4-O5-C6-O7 -1°; O5-C6-C8-S9 152°; C6-C8-S9-H21 39° | 0.26
3: C1-C2-C4-O5 -63°; C2-C4-O5-C6 175°; C4-O5-C6-O7 1°; O5-C6-C8-S9 -155°; C6-C8-S9-H21 -37° | 0.34
4: C1-C2-C4-O5 -63°; C2-C4-O5-C6 173°; C4-O5-C6-O7 2°; O5-C6-C8-S9 68°; C6-C8-S9-H21 -65° | 0.64
5: C1-C2-C4-O5 -62°; C2-C4-O5-C6 -177°; C4-O5-C6-O7 -1°; O5-C6-C8-S9 155°; C6-C8-S9-H21 37° | 0.64

CC(C)COC(=O)C[SiH3]

1: C1-C2-C4-O5 -177°; C2-C4-O5-C6 83°; C4-O5-C6-O7 2°; O5-C6-C8-Si9 90° | 0.00
2: C1-C2-C4-O5 -63°; C2-C4-O5-C6 177°; C4-O5-C6-O7 0°; O5-C6-C8-Si9 88° | 0.22
3: C1-C2-C4-O5 63°; C2-C4-O5-C6 -177°; C4-O5-C6-O7 2°; O5-C6-C8-Si9 96° | 0.39
4: C1-C2-C4-O5 -62°; C2-C4-O5-C6 176°; C4-O5-C6-O7 2°; O5-C6-C8-Si9 88° | 0.53
5: C1-C2-C4-O5 -62°; C2-C4-O5-C6 178°; C4-O5-C6-O7 0°; O5-C6-C8-Si9 178° | 1.29

CCC(=O)OCBr

1: C1-C2-C3-O4 0°; C2-C3-O5-C6 -180°; C3-O5-C6-Br7 -180° | 0.00
2: C1-C2-C3-O4 101°; C2-C3-O5-C6 177°; C3-O5-C6-Br7 -179° | 0.79
3: C1-C2-C3-O4 -60°; C2-C3-O5-C6 -178°; C3-O5-C6-Br7 178° | 0.86
4: C1-C2-C3-O4 4°; C2-C3-O5-C6 7°; C3-O5-C6-Br7 81° | 4.34
5: C1-C2-C3-O4 -91°; C2-C3-O5-C6 8°; C3-O5-C6-Br7 80° | 5.72

14
CCC(=O)OCBr conformer 1, 0.00 kcal/mol
C -0.4582 0.9783 -2.0673
C 0.0983 -0.1511 -1.2206
C -0.0559 0.1124 0.2501
O -0.5473 1.0879 0.7528
O 0.4405 -0.9160 0.9813
C 0.3207 -0.7218 2.3784
Br 1.0760 -2.2654 3.2351
H 0.0534 1.9130 -1.8504
H -0.3361 0.7527 -3.1243
H -1.5158 1.1284 -1.8643
H 1.1591 -0.3169 -1.4126
H -0.3967 -1.0991 -1.4347
H 0.8811 0.1479 2.7015
H -0.7191 -0.6502 2.6750

14
CCC(=O)OCBr conformer 2, 0.79 kcal/mol
C 0.0941 1.2932 1.5748
C -0.4753 1.3348 0.1566
C -0.6373 -0.0535 -0.3875
O -1.6622 -0.6801 -0.4507
O 0.5563 -0.5648 -0.7821
C 0.4713 -1.9005 -1.2428
Br 2.2489 -2.4556 -1.7117
H 1.0765 0.8261 1.5824
H -0.5624 0.7318 2.2372
H 0.1918 2.3023 1.9684
H 0.1917 1.8936 -0.4976
H -1.4569 1.8010 0.1475
H 0.1084 -2.5599 -0.4629
H -0.1449 -1.9684 -2.1315

14
CCC(=O)OCBr conformer 3, 0.86 kcal/mol
C 0.7352 -2.0246 0.4533
C -0.0290 -0.8377 1.0335
C 0.2370 0.4002 0.2258
O 1.3161 0.9036 0.0532
O -0.8966 0.8971 -0.3258
C -0.6753 2.0443 -1.1268
Br -2.3689 2.5511 -1.8761
H 1.7980 -1.8014 0.3995
H 0.5960 -2.9052 1.0760
H 0.3818 -2.2593 -0.5493
H 0.3136 -0.6357 2.0481
H -1.0982 -1.0286 1.0624
H -0.3112 2.8725 -0.5300
H 0.0015 1.8236 -1.9438

14
CCC(=O)OCBr conformer 4, 4.34 kcal/mol
C -0.8219 -1.7623 0.8171
C -0.0014 -0.5599 0.3850
C -0.8837 0.5384 -0.1530
O -2.0769 0.5010 -0.1721
O -0.2797 1.6803 -0.6287
C 1.1001 1.7638 -0.7406
Br 1.7724 0.9080 -2.3673
H -0.1678 -2.5449 1.1952
H -1.3926 -2.1574 -0.0194
H -1.5273 -1.4872 1.5967
H 0.5650 -0.1582 1.2288
H 0.7282 -0.8323 -0.3787
H 1.3504 2.8107 -0.8427
H 1.6352 1.2998 0.0796

CCC(=O)OCC(=O)O

1: C1-C2-C3-O4 0°; C2-C3-O5-C6 -176°; C3-O5-C6-C7 73°; O5-C6-C7-O8 5°; C6-C7-O9-H17 -179° | 0.00
2: C1-C2-C3-O4 -102°; C2-C3-O5-C6 -172°; C3-O5-C6-C7 72°; O5-C6-C7-O8 6°; C6-C7-O9-H17 -179° | 0.58
3: C1-C2-C3-O4 -1°; C2-C3-O5-C6 -179°; C3-O5-C6-C7 69°; O5-C6-C7-O8 -168°; C6-C7-O9-H17 180° | 0.92
4: C1-C2-C3-O4 -98°; C2-C3-O5-C6 179°; C3-O5-C6-C7 -74°; O5-C6-C7-O8 -5°; C6-C7-O9-H17 179° | 1.06
5: C1-C2-C3-O4 101°; C2-C3-O5-C6 178°; C3-O5-C6-C7 70°; O5-C6-C7-O8 -167°; C6-C7-O9-H17 -180° | 1.89

17
CCC(=O)OCC(=O)O conformer 1, 0.00 kcal/mol
C 0.4959 2.4528 1.4498
C 1.1264 1.3808 0.5812
C 0.2593 0.1618 0.4629
O -0.8157 0.0004 0.9747
O 0.8522 -0.7813 -0.3103
C 0.0515 -1.9199 -0.5445
C -1.0658 -1.6067 -1.5126
O -1.2173 -0.5723 -2.0964
O -1.8674 -2.6778 -1.6528
H 1.1514 3.3187 1.5144
H -0.4583 2.7706 1.0365
H 0.3116 2.0803 2.4547
H 1.3123 1.7408 -0.4313
H 2.0935 1.0597 0.9703
H -0.3781 -2.3062 0.3773
H 0.6999 -2.6717 -0.9869
H -2.5513 -2.4299 -2.2872

17
CCC(=O)OCC(=O)O conformer 2, 0.58 kcal/mol
C -2.3600 -0.0636 -0.5022
C -1.5647 -1.3225 -0.1538
C -0.0974 -1.0178 -0.1349
O 0.6972 -1.2809 -0.9977
O 0.2469 -0.3524 0.9979
C 1.5771 0.1204 1.0041
C 1.7386 1.2844 0.0530
O 0.8532 1.8256 -0.5454
O 3.0300 1.6533 -0.0118
H -2.0652 0.3196 -1.4770
H -3.4239 -0.2884 -0.5259
H -2.1846 0.7168 0.2343
H -1.7269 -2.1026 -0.8926
H -1.8601 -1.6927 0.8269
H 2.2834 -0.6604 0.7309
H 1.7826 0.4605 2.0157
H 3.0739 2.4008 -0.6213

17
CCC(=O)OCC(=O)O conformer 3, 0.92 kcal/mol
C -2.3824 1.3181 0.6099
C -1.2926 0.4125 1.1521
C -0.4629 -0.1991 0.0608
O -0.6139 -0.0421 -1.1217
O 0.5164 -0.9803 0.5740
C 1.3563 -1.5716 -0.4037
C 2.2556 -0.5941 -1.1256
O 2.8644 -0.8864 -2.1176
O 2.3428 0.5980 -0.5166
H -2.9614 1.7418 1.4278
H -1.9545 2.1324 0.0299
H -3.0556 0.7677 -0.0428
H -1.7055 -0.4043 1.7459
H -0.6115 0.9501 1.8127
H 0.7782 -2.0980 -1.1585
H 1.9877 -2.2760 0.1315
H 2.9390 1.1312 -1.0581

17
CCC(=O)OCC(=O)O conformer 4, 1.06 kcal/mol
C -1.0231 -0.2126 2.6106
C -1.3839 0.4240 1.2686
C -0.1813 0.4923 0.3760
O 0.5287 1.4490 0.2150
O 0.0593 -0.7054 -0.2142
C 1.1629 -0.7032 -1.0946
C 0.8243 0.0109 -2.3826
O -0.2507 0.4460 -2.6799
O 1.9092 0.0707 -3.1760
H -0.6752 -1.2345 2.4733
H -1.8930 -0.2325 3.2631
H -0.2385 0.3563 3.1066
H -2.1578 -0.1563 0.7703
H -1.7375 1.4420 1.4090
H 1.3885 -1.7431 -1.3162
H 2.0327 -0.2279 -0.6460
H 1.6354 0.5244 -3.9828

CCC(=O)OCC(F)(F)F

1: C1-C2-C3-O4 0°; C2-C3-O5-C6 -180°; C3-O5-C6-C7 -180°; O5-C6-C7-F8 -180° | 0.00
2: C1-C2-C3-O4 1°; C2-C3-O5-C6 -176°; C3-O5-C6-C7 104°; O5-C6-C7-F8 62° | 0.13
3: C1-C2-C3-O4 -9°; C2-C3-O5-C6 175°; C3-O5-C6-C7 -106°; O5-C6-C7-F8 -61° | 0.17
4: C1-C2-C3-O4 101°; C2-C3-O5-C6 178°; C3-O5-C6-C7 179°; O5-C6-C7-F8 61° | 0.80
5: C1-C2-C3-O4 111°; C2-C3-O5-C6 174°; C3-O5-C6-C7 -101°; O5-C6-C7-F8 -61° | 0.83

17
CCC(=O)OCC(F)(F)F conformer 1, 0.00 kcal/mol
C -1.8589 -0.4934 -2.3494
C -1.5281 -0.3852 -0.8729
C -0.0879 -0.0332 -0.6363
O 0.7498 0.1543 -1.4769
O 0.1780 0.0561 0.6887
C 1.5224 0.3911 0.9847
C 1.6386 0.4371 2.4866
F 2.8930 0.7575 2.8207
F 1.3549 -0.7382 3.0465
F 0.8281 1.3485 3.0231
H -1.2553 -1.2613 -2.8273
H -2.9087 -0.7451 -2.4819
H -1.6607 0.4462 -2.8597
H -1.7273 -1.3176 -0.3432
H -2.1336 0.3750 -0.3778
H 2.2106 -0.3569 0.5971
H 1.7851 1.3651 0.5780

17
CCC(=O)OCC(F)(F)F conformer 2, 0.13 kcal/mol
C 0.3031 -1.0011 -2.7220
C 0.7894 -0.1286 -1.5803
C -0.2530 0.0522 -0.5153
O -1.3524 -0.4264 -0.5083
O 0.2213 0.8610 0.4746
C -0.6361 1.0523 1.5841
C -0.1414 0.2191 2.7434
F 1.0795 0.5859 3.1358
F -0.0902 -1.0759 2.4319
F -0.9649 0.3636 3.7857
H -0.5637 -0.5588 -3.2076
H 0.0114 -1.9836 -2.3586
H 1.0902 -1.1246 -3.4627
H 1.6706 -0.5517 -1.0961
H 1.0838 0.8641 -1.9225
H -1.6539 0.7534 1.3486
H -0.5938 2.0992 1.8691

17
CCC(=O)OCC(F)(F)F conformer 3, 0.17 kcal/mol
C 1.8424 2.2835 -0.1779
C 1.3662 0.9143 -0.6254
C 0.0199 0.5643 -0.0611
O -0.5753 1.1717 0.7846
O -0.4547 -0.5717 -0.6464
C -1.6726 -1.0770 -0.1321
C -1.3853 -2.3132 0.6868
F -0.8284 -3.2782 -0.0465
F -2.5252 -2.7924 1.1935
F -0.5593 -2.0515 1.7000
H 2.8322 2.4874 -0.5801
H 1.8890 2.3403 0.9066
H 1.1642 3.0619 -0.5209
H 1.3068 0.8327 -1.7105
H 2.0518 0.1286 -0.3024
H -2.1654 -0.3433 0.5003
H -2.3063 -1.3574 -0.9686

17
CCC(=O)OCC(F)(F)F conformer 4, 0.80 kcal/mol
C 2.5686 0.0891 0.0540
C 1.6163 0.6685 -0.9921
C 0.2826 0.9817 -0.3820
O -0.1163 2.0667 -0.0521
O -0.4475 -0.1463 -0.2021
C -1.7050 0.0732 0.4129
C -2.3777 -1.2711 0.5198
F -1.6794 -2.1213 1.2722
F -2.5558 -1.8375 -0.6729
F -3.5799 -1.1177 1.0842
H 2.1793 -0.8432 0.4575
H 2.7115 0.7893 0.8752
H 3.5389 -0.1102 -0.3947
H 2.0090 1.5949 -1.4022
H 1.4709 -0.0458 -1.8007
H -2.3259 0.7356 -0.1862
H -1.5897 0.4941 1.4093

CCC(=O)OCC1CCC1

1: C1-C2-C3-O4 0°; C2-C3-O5-C6 180°; C3-O5-C6-C7 180°; O5-C6-C7-C8 -53° | 0.00
2: C1-C2-C3-O4 0°; C2-C3-O5-C6 180°; C3-O5-C6-C7 179°; O5-C6-C7-C8 -69° | 0.04
3: C1-C2-C3-O4 4°; C2-C3-O5-C6 -179°; C3-O5-C6-C7 100°; O5-C6-C7-C8 -55° | 0.28
4: C1-C2-C3-O4 1°; C2-C3-O5-C6 180°; C3-O5-C6-C7 179°; O5-C6-C7-C8 -170° | 0.39